Distorted molecules, calculated positions (Å) and forces (eV/Å, ±0.009). Atoms in the order of the SMILES, hydrogens last

CC#C[C@@H]1C(=O)NC(=O)[C@H]1CF

Energy above the relaxed shape: 0.335 eV

atom x y z Fx Fy Fz
C1 3.488 -0.862 1.294 0.724 -0.605 -0.169
C2 2.079 -0.674 1.001 -1.972 0.353 -0.713
C3 0.897 -0.527 0.708 2.131 -0.027 0.528
C4 -0.484 -0.281 0.338 0.159 -1.965 0.903
C5 -1.118 -1.548 -0.335 1.114 -0.285 1.127
O6 -0.998 -2.712 -0.014 -0.223 1.125 -0.291
N7 -1.839 -1.050 -1.361 -2.808 -1.778 -2.468
C8 -1.787 0.312 -1.587 1.376 -0.735 1.061
O9 -2.368 0.908 -2.429 -0.800 0.693 -0.840
C10 -0.726 0.842 -0.608 -0.338 -0.201 -1.498
C11 -1.187 2.073 0.026 0.138 1.368 2.008
F12 -2.299 1.839 0.849 0.177 -0.271 -0.289
H13 4.138 -0.125 0.809 -0.358 0.007 0.141
H14 3.842 -1.846 0.944 -0.298 0.314 0.067
H15 3.673 -0.844 2.362 0.000 0.151 0.146
H16 -1.084 -0.165 1.248 0.025 0.182 -0.072
H17 -2.493 -1.679 -1.935 1.495 1.386 1.214
H18 0.153 1.060 -1.235 -0.141 -0.041 0.288
H19 -1.487 2.824 -0.661 -0.210 0.540 -0.844
H20 -0.416 2.498 0.691 -0.192 -0.212 -0.298

O[C@@H]([C@@H](O)CC(F)F)[C@H]1CO1

Energy above the relaxed shape: 0.247 eV

atom x y z Fx Fy Fz
O1 1.426 -1.252 -0.598 -0.008 -0.318 -0.429
C2 0.378 -1.236 0.335 -0.570 0.809 0.352
C3 0.384 0.153 0.969 -0.016 0.283 0.677
O4 1.644 0.381 1.615 -0.763 -0.058 -0.076
C5 0.096 1.268 -0.020 -0.465 -0.301 -0.463
C6 0.066 2.597 0.637 -0.255 1.230 -0.332
F7 -0.160 3.597 -0.298 0.331 -0.615 0.217
F8 -1.001 2.668 1.467 -0.247 -0.151 0.451
C9 -0.950 -1.651 -0.277 -0.178 2.266 2.776
C10 -1.257 -1.396 -1.659 1.150 0.650 -0.839
O11 -0.860 -2.667 -1.139 0.113 -2.623 -1.998
H12 1.356 -2.105 -1.044 0.188 0.129 -0.060
H13 0.588 -1.930 1.128 0.162 -0.502 0.515
H14 -0.341 0.221 1.791 -0.008 -0.275 -0.327
H15 2.277 0.085 0.972 0.786 -0.169 -0.345
H16 -0.901 1.143 -0.464 0.261 -0.091 0.011
H17 0.830 1.272 -0.819 0.136 -0.010 -0.083
H18 0.947 2.875 1.200 0.184 -0.068 0.034
H19 -1.787 -1.708 0.436 0.376 0.090 -0.148
H20 -2.261 -1.310 -1.987 -0.740 -0.087 -0.197
H21 -0.484 -0.923 -2.279 -0.438 -0.191 0.263

C=CC[C@@H]1O[C@H]1CF

Energy above the relaxed shape: 7.743 eV

atom x y z Fx Fy Fz
C1 -1.634 -2.381 -1.456 8.538 2.123 -1.475
C2 -0.292 -1.936 -1.165 -2.882 2.684 -4.355
C3 -0.080 -1.148 0.104 13.162 3.345 -10.317
C4 -0.207 0.451 -0.005 9.557 -4.754 4.493
O5 1.106 0.903 -0.410 1.060 0.197 -2.241
C6 1.011 1.130 0.934 -9.070 6.679 -6.875
C7 0.786 2.628 1.167 -9.708 -9.054 2.947
F8 0.216 2.592 2.692 0.912 0.566 -3.361
H9 -2.161 -2.549 -0.660 -3.764 -1.164 3.835
H10 -1.662 -2.732 -2.423 -1.300 -0.907 -1.757
H11 0.289 -1.496 -2.273 -1.190 -1.763 3.652
H12 -0.745 -1.233 0.607 -14.018 -3.535 11.256
H13 0.884 -1.447 0.581 -0.808 0.744 -0.203
H14 -0.828 0.941 -0.542 -4.953 3.075 -2.726
H15 1.556 0.606 1.444 5.491 -5.608 6.043
H16 0.034 2.925 0.482 -0.588 0.853 -0.120
H17 1.535 3.102 1.279 9.559 6.517 1.206

COCC=N

Energy above the relaxed shape: 1.048 eV

atom x y z Fx Fy Fz
C1 -1.462 -0.860 0.153 -0.671 -7.766 -2.485
O2 -0.153 -0.687 -0.184 0.593 1.672 0.392
C3 0.101 0.636 0.194 1.112 0.642 -0.118
C4 1.522 0.990 -0.130 0.050 0.166 0.038
N5 2.380 0.225 -0.664 -0.042 -0.028 0.007
H6 -2.192 -0.438 -0.460 -0.928 1.608 -0.745
H7 -1.597 -2.097 -0.231 -0.080 3.064 1.077
H8 -1.703 -0.992 1.158 -0.144 0.711 1.888
H9 -0.069 0.778 1.270 0.020 -0.027 -0.033
H10 -0.571 1.331 -0.330 0.034 -0.043 -0.004
H11 1.818 2.006 0.128 0.031 0.010 -0.004
H12 1.948 -0.684 -0.842 0.026 -0.010 -0.013